**Computed bond dissociation enthalpy by substituent (isolated molecules, 298.15 K, from a machine-learned potential, ±0.02 eV)**

substituent: molecule | product | bond dissociation enthalpy (eV)
- silyl: N#CCCC([SiH3])CN | [CH2]C([SiH3])CCC#N + [NH2] | 3.627
- H: N#CCCCCN | [CH2]CCCC#N + [NH2] | 3.727
- methyl: CC(CN)CCC#N | [CH2]C(C)CCC#N + [NH2] | 3.730
- cyclopropyl: N#CCCC(CN)C1CC1 | [CH2]C(CCC#N)C1CC1 + [NH2] | 3.731
- 4-chlorophenyl: N#CCCC(CN)c1ccc(Cl)cc1 | [CH2]C(CCC#N)c1ccc(Cl)cc1 + [NH2] | 3.733
- carboxymethyl: N#CCCC(CN)CC(=O)O | [CH2]C(CCC#N)CC(=O)O + [NH2] | 3.753